**Dumbbell cut from different solids and heated, 1.5 ps at each temperature, computed**

cut from             atoms       300 K                         700 K                         1100 K                        1600 K                        2200 K
silicon carbide      C23H60Si20  holds its shape               holds its shape               holds its shape               holds its shape               holds its shape
magnesium oxide      Mg17O17     holds its shape               holds its shape               holds its shape               holds its shape               bends but holds
potassium bromide    K20Br20     bends but holds               bends but holds               rearranges                    loses its order               loses its order
zinc oxide           Zn12O12     loses its shape without heat  loses its shape without heat  loses its shape without heat  loses its shape without heat  loses its shape without heat
gold                 Au40        bends but holds               bends but holds               bends but holds               rearranges                    loses its order
potassium bromide    K16Br16     holds its shape               holds its shape               bends but holds               loses its order               loses its order and sheds a piece
silicon carbide      C18H48Si17  holds its shape               holds its shape               holds its shape               holds its shape               holds its shape
table salt           Na14Cl14    loses its shape without heat  loses its shape without heat  loses its shape without heat  loses its shape without heat  loses its shape without heat
table salt           Na18Cl18    holds its shape               bends but holds               rearranges                    loses its order               loses its order and sheds a piece
gold                 Au50        loses its shape without heat  loses its shape without heat  loses its shape without heat  loses its shape without heat  loses its shape without heat
potassium bromide    K15Br15     loses its shape without heat  loses its shape without heat  loses its shape without heat  loses its shape without heat  loses its shape without heat
potassium bromide    K18Br18     holds its shape               bends but holds               bends but holds               rearranges                    loses its order
copper               Cu44        loses its shape without heat  loses its shape without heat  loses its shape without heat  loses its shape without heat  loses its shape without heat
silicon carbide      C21H56Si20  holds its shape               holds its shape               holds its shape               holds its shape               holds its shape
silicon              H20Si14     holds its shape               holds its shape               holds its shape               holds its shape               holds its shape
germanium            Ge30H42     holds its shape               holds its shape               bends but holds               bends but holds               bends but holds
magnesium oxide      Mg21O21     bends but holds               rearranges                    rearranges                    rearranges                    rearranges
magnesium oxide      Mg15O15     holds its shape               holds its shape               holds its shape               bends but holds               bends but holds
germanium            Ge30H46     holds its shape               holds its shape               bends but holds               bends but holds               loses a piece
germanium            Ge29H40     holds its shape               holds its shape               holds its shape               holds its shape               holds its shape
copper               Cu40        loses its shape without heat  loses its shape without heat  loses its shape without heat  loses its shape without heat  loses its shape without heat
copper               Cu38        loses its shape without heat  loses its shape without heat  loses its shape without heat  loses its shape without heat  loses its shape without heat
diamond              C37H52      holds its shape               holds its shape               holds its shape               bends but holds               holds its shape
table salt           Na14Cl14    loses its shape without heat  loses its shape without heat  loses its shape without heat  loses its shape without heat  loses its shape without heat
diamond              C35H52      holds its shape               holds its shape               holds its shape               bends but holds               bends but holds
calcium oxide        Ca14O14     loses its shape without heat  loses its shape without heat  loses its shape without heat  loses its shape without heat  loses its shape without heat
germanium            Ge32H46     holds its shape               holds its shape               holds its shape               holds its shape               loses a piece
diamond              C41H52      holds its shape               holds its shape               holds its shape               holds its shape               holds its shape
zinc oxide           Zn12O12     bends but holds               bends but holds               bends but holds               bends but holds               rearranges
diamond              C16H20      holds its shape               holds its shape               holds its shape               holds its shape               holds its shape
copper               Cu30        loses its shape without heat  loses its shape without heat  loses its shape without heat  loses its shape without heat  loses its shape without heat
silicon carbide      C18H52Si19  holds its shape               holds its shape               holds its shape               holds its shape               holds its shape
diamond              C28H42      holds its shape               holds its shape               holds its shape               holds its shape               holds its shape
silicon              H44Si40     holds its shape               holds its shape               holds its shape               holds its shape               loses a piece
silver               Ag26        loses its shape without heat  loses its shape without heat  loses its shape without heat  loses its shape without heat  loses its shape without heat
silver               Ag34        loses its shape without heat  loses its shape without heat  loses its shape without heat  loses its shape without heat  loses its shape without heat
calcium oxide        Ca16O16     holds its shape               holds its shape               holds its shape               holds its shape               holds its shape
silicon carbide      C17H50Si17  holds its shape               holds its shape               holds its shape               holds its shape               bends but holds
diamond              C33H44      holds its shape               holds its shape               holds its shape               holds its shape               holds its shape
diamond              C35H44      holds its shape               holds its shape               holds its shape               holds its shape               holds its shape
silicon              H52Si57     holds its shape               holds its shape               holds its shape               holds its shape               holds its shape
silicon carbide      C17H44Si19  holds its shape               holds its shape               holds its shape               holds its shape               holds its shape
potassium bromide    K16Br16     loses its shape without heat  loses its shape without heat  loses its shape without heat  loses its shape without heat  loses its shape without heat
diamond              C30H46      holds its shape               holds its shape               holds its shape               bends but holds               bends but holds
calcium oxide        Ca18O18     loses its shape without heat  loses its shape without heat  loses its shape without heat  loses its shape without heat  loses its shape without heat
potassium bromide    K12Br12     bends but holds               bends but holds               bends but holds               loses its order               loses its order
copper               Cu32        loses its shape without heat  loses its shape without heat  loses its shape without heat  loses its shape without heat  loses its shape without heat
table salt           Na17Cl17    loses its shape without heat  loses its shape without heat  loses its shape without heat  loses its shape without heat  loses its shape without heat
silver               Ag46        loses its shape without heat  loses its shape without heat  loses its shape without heat  loses its shape without heat  loses its shape without heat
magnesium oxide      Mg14O14     loses its shape without heat  loses its shape without heat  loses its shape without heat  loses its shape without heat  loses its shape without heat
silicon              H50Si36     holds its shape               holds its shape               holds its shape               holds its shape               holds its shape
silicon carbide      C22H54Si21  holds its shape               holds its shape               holds its shape               holds its shape               bends but holds
diamond              C30H42      holds its shape               holds its shape               bends but holds               holds its shape               bends but holds
silver chloride      Ag19Cl19    loses its shape without heat  loses its shape without heat  loses its shape without heat  loses its shape without heat  loses its shape without heat
silicon              H44Si33     holds its shape               holds its shape               holds its shape               holds its shape               loses a piece
germanium            Ge25H36     holds its shape               holds its shape               holds its shape               holds its shape               holds its shape
germanium            Ge47H58     holds its shape               holds its shape               holds its shape               holds its shape               holds its shape
silicon              H26Si24     holds its shape               holds its shape               holds its shape               holds its shape               holds its shape
germanium            Ge38H54     holds its shape               holds its shape               bends but holds               bends but holds               holds its shape
diamond              C18H24      holds its shape               holds its shape               holds its shape               holds its shape               holds its shape
zinc oxide           Zn12O12     bends but holds               bends but holds               bends but holds               rearranges                    rearranges
cubic boron nitride  B11H24N11   holds its shape               holds its shape               holds its shape               holds its shape               loses a piece
gold                 Au34        loses its shape without heat  loses its shape without heat  loses its shape without heat  loses its shape without heat  loses its shape without heat

**Ring cut from copper, Cu42**

Root-mean-square spreads of the atoms along three axes (Å): as cut 5.0 × 4.7 × 0.9, relaxed 2.5 × 2.3 × 1.6

Energy released: 28.0 eV, error not measured

As cut (Å):
Cu (-7.21, -3.59, 0.01); Cu (-7.17, -1.82, 1.76); Cu (-7.15, -0.00, 0.04); Cu (-5.38, -5.40, 0.02); Cu (-5.36, -3.61, 1.78); Cu (-5.38, -1.76, -0.01); Cu (-5.36, -0.02, 1.81); Cu (-5.36, 1.77, -0.03); Cu (-3.57, -7.18, -0.00); Cu (-3.58, -5.38, 1.79); Cu (-3.58, -3.59, -0.00); Cu (-3.56, 3.58, -0.03); Cu (-3.58, 5.39, 1.80); Cu (-1.82, -8.98, -0.03); Cu (-1.82, -7.20, 1.76); Cu (-1.78, -5.39, -0.03); Cu (-1.80, 5.43, 0.02); Cu (0.03, -9.02, 1.82); Cu (-0.00, -7.16, 0.03); Cu (-0.01, 5.37, 1.80); Cu (0.00, 7.16, -0.01); Cu (1.79, -8.97, -0.00); Cu (1.79, -7.15, 1.83); Cu (1.82, 5.37, 0.01); Cu (3.57, -7.17, 0.01); Cu (3.62, -5.37, 1.81); Cu (3.59, 3.57, 0.02); Cu (3.61, 5.39, 1.78); Cu (5.39, -7.18, 1.79); Cu (5.36, -5.38, 0.02); Cu (5.41, -3.59, 1.81); Cu (5.40, -1.77, 0.00); Cu (5.43, 1.76, -0.01); Cu (5.36, 3.57, 1.79); Cu (5.41, 5.36, -0.01); Cu (7.17, -5.36, 1.81); Cu (7.18, -3.58, -0.01); Cu (7.17, -1.79, 1.81); Cu (7.21, -0.01, 0.02); Cu (7.17, 1.79, 1.80); Cu (7.21, 3.59, -0.03); Cu (8.99, -1.79, -0.01)

Relaxed (Å):
Cu (-3.42, -1.71, 0.64); Cu (-2.86, 0.16, 2.20); Cu (-3.58, 0.92, 0.02); Cu (-0.98, -2.60, 1.03); Cu (-2.40, -2.08, 2.90); Cu (-2.02, -2.84, -1.11); Cu (-1.57, -0.36, 0.12); Cu (-3.05, -0.70, -1.73); Cu (0.36, -3.09, -1.18); Cu (-1.60, -4.39, 2.49); Cu (-0.09, -2.59, 3.37); Cu (-0.63, -0.96, -2.11); Cu (-0.49, -0.42, 2.33); Cu (-0.55, -4.92, 0.24); Cu (0.60, -4.98, 3.30); Cu (1.36, -3.60, 1.41); Cu (-1.62, 1.44, -1.45); Cu (-0.76, -6.61, 2.04); Cu (1.72, -4.95, -0.92); Cu (-1.48, 1.85, 1.07); Cu (0.10, 2.99, -0.35); Cu (1.45, -6.09, 1.21); Cu (2.97, -5.05, 2.82); Cu (0.77, 0.95, -1.42); Cu (3.60, -4.77, 0.49); Cu (2.23, -2.92, 3.78); Cu (0.67, -1.08, 0.03); Cu (0.88, 1.17, 1.13); Cu (3.95, -2.95, 2.08); Cu (3.54, -3.54, -1.97); Cu (2.78, -2.41, -0.12); Cu (1.90, -1.32, -2.12); Cu (2.04, -1.17, 1.92); Cu (1.29, -0.59, 4.04); Cu (2.51, 2.48, -0.12); Cu (5.13, -3.00, -0.10); Cu (4.40, -1.10, -1.48); Cu (4.57, -0.85, 1.06); Cu (2.74, 0.12, -0.28); Cu (3.77, -0.90, 3.48); Cu (3.25, 1.04, 1.93); Cu (4.74, 1.30, -0.12)